A distorted molecule, computed positions (Å), relaxed positions (Å), forces (kJ/mol/Å, ±0.9) and work on the way back, half of force times distance (kJ/mol). Atoms in the order of the SMILES, hydrogens last

## C=C(C)C[C@H](N)c1ccc([N+](=O)[O-])cc1

| atom | x (Å) | y (Å) | z (Å) | x0 (Å) | y0 (Å) | z0 (Å) | Fx (kJ/mol/Å) | Fy (kJ/mol/Å) | Fz (kJ/mol/Å) | work (kJ/mol) |
| --- | --- | --- | --- | --- | --- | --- | --- | --- | --- | --- |
| C1 | 0.478 | 2.934 | -2.532 | 0.482 | 2.915 | -2.559 | 0.2 | -49.8 | -92.7 | 1.7 |
| C2 | 0.362 | 2.640 | -1.236 | 0.353 | 2.659 | -1.254 | 49.8 | 203.5 | -78.3 | 2.4 |
| C3 | 0.811 | 3.649 | -0.219 | 0.812 | 3.627 | -0.203 | 100.5 | -130.9 | 72.8 | 2.1 |
| C4 | -0.243 | 1.411 | -0.783 | -0.252 | 1.372 | -0.766 | -98.7 | -291.6 | 67.2 | 6.7 |
| C5 | 0.802 | 0.406 | -0.180 | 0.797 | 0.418 | -0.171 | -59.5 | -45.5 | -13.6 | -0.2 |
| N6 | 1.733 | 0.020 | -1.251 | 1.728 | 0.039 | -1.225 | 31.8 | -85.0 | 114.5 | 0.6 |
| C7 | 0.112 | -0.837 | 0.428 | 0.113 | -0.803 | 0.394 | 21.4 | 56.2 | -199.6 | 4.4 |
| C8 | -0.239 | -0.881 | 1.768 | -0.243 | -0.840 | 1.743 | 102.4 | 247.3 | 24.0 | 4.6 |
| C9 | -0.928 | -1.922 | 2.272 | -0.913 | -1.932 | 2.275 | -47.0 | -146.0 | 53.8 | 0.5 |
| C10 | -1.217 | -2.992 | 1.406 | -1.221 | -2.989 | 1.433 | -64.5 | 59.3 | 264.8 | 3.8 |
| N11 | -1.934 | -4.129 | 1.978 | -1.921 | -4.153 | 1.987 | 3.1 | -51.7 | -18.2 | 0.6 |
| O12 | -2.196 | -5.029 | 1.200 | -2.183 | -5.074 | 1.226 | -23.7 | -45.6 | -26.7 | 0.5 |
| O13 | -2.213 | -4.160 | 3.166 | -2.202 | -4.134 | 3.177 | 13.1 | 46.0 | 8.5 | 0.7 |
| C14 | -0.902 | -2.992 | 0.103 | -0.883 | -2.986 | 0.089 | 27.1 | -36.8 | -259.4 | 2.0 |
| C15 | -0.248 | -1.884 | -0.442 | -0.213 | -1.884 | -0.425 | 11.6 | 22.8 | 208.2 | 2.0 |
| H16 | 0.901 | 3.857 | -2.919 | 0.926 | 3.837 | -2.909 | -0.9 | -8.9 | 31.0 | 0.2 |
| H17 | 0.167 | 2.210 | -3.292 | 0.136 | 2.211 | -3.303 | 0.0 | 26.0 | 28.5 | -0.1 |
| H18 | 1.537 | 3.176 | 0.487 | 1.551 | 3.173 | 0.459 | -29.1 | 35.9 | -51.1 | 0.5 |
| H19 | 0.007 | 3.937 | 0.408 | -0.027 | 3.937 | 0.421 | -96.1 | 36.1 | 54.4 | 2.0 |
| H20 | 1.263 | 4.532 | -0.630 | 1.256 | 4.514 | -0.650 | 17.4 | 22.7 | -36.8 | 0.1 |
| H21 | -1.007 | 1.578 | 0.004 | -0.999 | 1.581 | 0.004 | 33.6 | 7.5 | -35.7 | 0.1 |
| H22 | -0.744 | 0.812 | -1.598 | -0.748 | 0.853 | -1.587 | 40.9 | 85.7 | 55.5 | 2.0 |
| H23 | 1.301 | 0.911 | 0.628 | 1.288 | 0.931 | 0.666 | 33.0 | 29.3 | 52.9 | 1.1 |
| H24 | 2.057 | 0.871 | -1.674 | 2.079 | 0.866 | -1.691 | 37.0 | 22.8 | -25.8 | 0.6 |
| H25 | 2.543 | -0.474 | -0.812 | 2.520 | -0.461 | -0.842 | -83.8 | 66.9 | -70.1 | 2.5 |
| H26 | 0.046 | -0.003 | 2.410 | 0.015 | -0.008 | 2.386 | -34.0 | -102.6 | -58.3 | 1.5 |
| H27 | -1.179 | -1.952 | 3.325 | -1.188 | -1.980 | 3.317 | -15.9 | -22.1 | -20.0 | 0.5 |
| H28 | -1.171 | -3.839 | -0.545 | -1.142 | -3.832 | -0.527 | 13.1 | 44.2 | 52.6 | 0.8 |
| H29 | 0.066 | -1.854 | -1.445 | 0.076 | -1.856 | -1.466 | 16.9 | 4.3 | -102.7 | 1.2 |

Sum of the work: 45.0 kJ/mol. Energy above the relaxed shape: 44.7 kJ/mol